# Tautomers, calculated (isolated molecules, 298.15 K, ±0.014 to 0.03 eV)

tautomer A: tautomer B, ΔH (A to B) (eV), ΔG (A to B) (eV), B at equilibrium (%)
CSCN(C)C(=O)CBr: CSCN(C)C(O)=CBr, 0.994, 1.000, <1
CSCN(C)C(=O)CC(C)(C)C: CSCN(C)C(O)=CC(C)(C)C, 1.048, 1.068, <1
CSCN(C)C(=O)CC(C)=O: C=C(O)CC(=O)N(C)CSC, 0.408, 0.457, <1
CSCN(C)C(=O)CC(C)=O: CSCN(C)C(O)=CC(C)=O, 0.058, 0.091, 3
CSCN(C)C(=O)CC(C)=O: C=C(O)C=C(O)N(C)CSC, 1.159, 1.211, <1
CSCN(C)C(=O)CC(C)=O: CSCN(C)C(=O)C=C(C)O, -0.115, -0.079, 96
CSCN(C)C(=O)CC=O: CSCN(C)C(=O)C=CO, -0.162, -0.137, >99
CSCN(C)C(=O)CC=O: CSCN(C)C(O)=CC=O, 0.017, 0.054, 11
CSCN(C)C(=O)CCc1ccccc1: CSCN(C)C(O)=CCc1ccccc1, 1.061, 1.053, <1
CSCN(C)C(=O)CN(C)C: CSCN(C)C(O)=CN(C)C, 0.783, 0.798, <1
CSCN(C)C(=O)CS: CSCN(C)C(O)=CS, 0.846, 0.855, <1
CSCN(C)C(=O)CS: CSCN(C)C(O)C=S, 1.175, 1.210, <1
CSCN(C)C(=O)Cc1ccccc1: CSCN(C)C(O)=Cc1ccccc1, 0.850, 0.871, <1
Cc1ccc(CC(=O)N(C)CCC#N)cc1: Cc1ccc(C=C(O)N(C)CCC#N)cc1, 0.898, 0.911, <1
Cc1ccc(CN(C)C(=O)CCCl)cc1: Cc1ccc(CN(C)C(O)=CCCl)cc1, 0.954, 0.989, <1
C#CC=NC(=O)C[Si](C)(C)C: C#CC=NC(O)=C[Si](C)(C)C, 0.541, 0.560, <1
C#CCC(=O)N=C: C#CC=C(O)N=C, 0.200, 0.248, <1